Distorted molecules: calculated positions (Å) and forces (eV/Å, ±0.009); atoms in the order of the SMILES, hydrogens last

C#CCC=C=CCCC#N:

Energy above the relaxed shape: 1.09 eV

atom x y z Fx Fy Fz
C1 1.15 2.87 -3.39 -7.78 -7.68 12.64
C2 0.53 2.26 -2.38 4.20 4.15 -6.85
C3 -0.14 1.57 -1.28 -0.01 -0.04 0.01
C4 0.12 0.08 -1.31 0.02 -0.04 -0.03
C5 0.66 -0.57 -0.32 -0.01 0.03 -0.02
C6 1.17 -1.18 0.72 0.01 -0.02 0.01
C7 0.34 -1.75 1.85 0.01 0.01 0.02
C8 -1.16 -1.48 1.70 -0.01 0.00 -0.02
C9 -1.48 -0.06 1.75 0.00 0.02 0.00
N10 -1.73 1.07 1.79 0.01 -0.02 -0.01
H11 1.59 3.30 -4.09 3.56 3.54 -5.77
H12 -1.22 1.74 -1.35 0.00 0.02 -0.01
H13 0.18 1.97 -0.32 0.02 0.02 0.00
H14 -0.15 -0.45 -2.22 0.00 0.01 0.01
H15 2.24 -1.29 0.80 -0.01 0.00 0.00
H16 0.49 -2.83 1.90 0.00 0.00 0.00
H17 0.69 -1.33 2.79 0.00 0.00 -0.01
H18 -1.71 -1.98 2.50 0.00 0.00 -0.01
H19 -1.52 -1.88 0.75 0.00 0.00 0.02

C=C[C@H]1C=C[C@@H](c2ccccc2)C=C1:

Energy above the relaxed shape: 0.38 eV

atom x y z Fx Fy Fz
C1 -3.76 2.47 0.35 1.82 -4.52 4.26
C2 -2.63 1.77 0.19 -0.04 -0.06 0.12
C3 -2.16 0.70 1.15 0.02 0.00 -0.04
C4 -2.08 -0.63 0.45 0.03 0.01 0.02
C5 -0.97 -1.36 0.35 -0.03 0.00 0.00
C6 0.36 -0.95 0.92 0.00 -0.01 0.00
C7 1.42 -0.91 -0.17 0.03 -0.02 0.02
C8 1.30 -0.01 -1.23 0.02 -0.02 -0.01
C9 2.27 0.04 -2.23 0.01 0.00 0.00
C10 3.37 -0.81 -2.18 -0.02 0.01 -0.02
C11 3.50 -1.70 -1.12 0.02 -0.02 0.01
C12 2.53 -1.75 -0.13 -0.03 0.02 0.01
C13 0.28 0.36 1.64 0.03 0.02 0.02
C14 -0.83 1.09 1.74 0.00 0.01 0.00
H15 -4.40 2.31 1.20 0.04 -0.08 0.06
H16 -4.02 3.13 -0.28 -1.84 4.66 -4.42
H17 -2.00 1.95 -0.67 0.00 0.00 0.00
H18 -2.90 0.64 1.95 -0.01 0.00 0.00
H19 -3.00 -0.99 0.00 -0.02 -0.01 -0.01
H20 -1.00 -2.30 -0.19 0.00 -0.01 0.00
H21 0.68 -1.72 1.63 0.00 0.01 -0.01
H22 0.44 0.65 -1.27 -0.02 0.02 0.00
H23 2.16 0.74 -3.05 0.00 -0.01 0.01
H24 4.12 -0.77 -2.95 0.00 0.00 0.00
H25 4.35 -2.37 -1.08 -0.01 0.01 0.00
H26 2.63 -2.45 0.69 0.00 0.00 -0.01
H27 1.20 0.72 2.08 -0.02 -0.01 -0.01
H28 -0.80 2.04 2.27 0.00 -0.01 0.00